# Isomers, calculated (gas phase, 298.15 K, machine-learned potential, ±0.3 kcal/mol)

## C8H9N9O3S

isomer,relative enthalpy (kcal/mol)
CC(=O)Nc1nnn(/C=C(\c2ncncn2)S(N)(=O)=O)n1,0.1
CC(=O)Nc1nnn(/C=C(/c2ncncn2)S(N)(=O)=O)n1,0.0

## C10H16O2

isomer,relative enthalpy (kcal/mol)
O=C(O)[C@]12CCCC[C@@H]1CCC2,1.5
O=C(O)[C@]12CCCC[C@H]1CCC2,0.0

## C14H21FN4O2

isomer,relative enthalpy (kcal/mol)
C[C@H]1CC[C@@H](CCO)C[C@]1(F)NCC(=O)c1cnncn1,2.0
C[C@H]1CC[C@H](CCO)C[C@]1(F)NCC(=O)c1cnncn1,1.9
C[C@H]1CC[C@H](CCO)C[C@@]1(F)NCC(=O)c1cnncn1,0.8
C[C@H]1CC[C@@H](CCO)C[C@@]1(F)NCC(=O)c1cnncn1,0.0

## C12H11NS

isomer,relative enthalpy (kcal/mol)
N#Cc1ccc([C@H]2C[C@H]2/C=C/S)cc1,1.7
N#Cc1ccc([C@H]2C[C@@H]2/C=C/S)cc1,1.3
N#Cc1ccc([C@H]2C[C@H]2/C=C\S)cc1,1.1
N#Cc1ccc([C@H]2C[C@@H]2/C=C\S)cc1,0.0